Calculated positions (bohr), relaxed molecules. Atoms in no particular order

atom x y z
C1 3.282 0.086 3.857
H2 3.832 -4.678 -4.802
H3 -4.948 -4.687 -3.160
O4 3.171 3.833 1.322
C5 -4.765 2.563 -2.374
N6 1.353 -1.481 0.074
C7 2.940 2.904 3.397
C8 -2.540 1.236 -2.784
H9 3.596 4.032 7.238
H10 -8.937 -2.295 -2.431
C11 1.520 -2.623 -2.126
C12 -4.935 -2.659 -2.931
C13 -7.073 1.304 -2.244
C14 2.298 4.453 5.696
H15 0.404 3.953 6.335
H16 1.674 -0.591 4.955
H17 -0.742 2.198 -2.862
H18 7.604 -4.342 -1.927
H19 -8.795 2.354 -1.928
C20 -2.663 -1.371 -3.053
H21 -4.693 4.592 -2.157
O22 -0.523 -2.786 -3.639
C23 5.800 -3.533 -1.411
H24 4.984 -0.184 4.986
C25 -7.152 -1.305 -2.526
H26 2.365 6.451 5.235
N27 5.712 -2.324 0.824
C28 3.750 -3.736 -2.996
C29 3.485 -1.357 1.439

Bonds of each atom but hydrogen, with their lengths:
C1: C7 2.876, H16 2.061, H24 2.060, C29 2.823
O4: C7 2.285
C5: C8 2.623, C13 2.632, H21 2.042
N6: C11 2.484, C29 2.535
C7: C1 2.876, O4 2.285, C14 2.846
C8: C5 2.623, H17 2.041, C20 2.624
C11: N6 2.484, O22 2.547, C28 2.640
C12: H3 2.041, C20 2.615, C25 2.629
C13: C5 2.632, H19 2.041, C25 2.625
C14: C7 2.846, H9 2.059, H15 2.060, H26 2.052
C20: C8 2.624, C12 2.615, O22 2.632
O22: C11 2.547, C20 2.632
C23: H18 2.043, N27 2.543, C28 2.599
C25: H10 2.043, C12 2.629, C13 2.625
N27: C23 2.543, C29 2.505
C28: H2 2.039, C11 2.640, C23 2.599
C29: C1 2.823, N6 2.535, N27 2.505

Double bond: O4=C7
Aromatic bonds: C5:C8, C5:C13, N6:C11, N6:C29, C8:C20, C11:C28, C12:C20, C12:C25, C13:C25, C23:N27, C23:C28, N27:C29

SMILES: CC(=O)Cc1nccc(Oc2ccccc2)n1

Atoms in the order of the SMILES: C14, C7, O4, C1, C29, N27, C23, C28, C11, O22, C20, C8, C5, C13, C25, C12, N6

atom x y z
H1 -0.789 -9.822 5.562
H2 3.352 -0.445 -1.029
S3 2.729 6.277 -1.456
C4 -0.269 -6.341 2.177
H5 -0.887 -1.250 -3.625
H6 -2.438 -8.173 7.652
H7 -1.581 4.448 -3.389
C8 -1.548 0.457 -2.669
H9 -2.982 0.004 4.454
C10 2.297 1.235 -0.466
C11 -1.628 -6.257 4.435
N12 -2.106 -8.471 5.802
H13 -3.605 0.442 -2.699
H14 0.489 -8.126 1.524
H15 3.756 2.801 -4.016
H16 2.740 9.938 -3.971
H17 -3.675 -3.841 6.970
C18 -0.474 0.529 0.017
H19 0.688 7.600 -5.256
H20 -0.328 2.704 -5.950
C21 -2.604 -3.942 5.230
H22 3.216 2.011 1.207
C23 2.530 7.941 -4.408
C24 2.210 3.116 -2.688
H25 4.049 7.325 -5.651
C26 0.104 -4.162 0.765
O27 0.436 6.976 0.003
C28 -2.216 -1.775 3.800
H29 1.168 -4.297 -0.978
C30 -0.424 2.817 -3.899
C31 -0.859 -1.833 1.544
H32 -1.357 2.112 1.007

Bonds of each atom but hydrogen, with their lengths:
S3: C23 3.395, C24 3.432, O27 2.806
C4: C11 2.637, H14 2.046, C26 2.623
C8: H5 2.065, H13 2.057, C18 2.894, C30 2.889
C10: H2 2.062, C18 2.900, H22 2.061, C24 2.913
C11: C4 2.637, N12 2.646, C21 2.635
N12: H1 1.902, H6 1.903, C11 2.646
C18: C8 2.894, C10 2.900, C31 2.839, H32 2.065
C21: C11 2.635, H17 2.046, C28 2.625
C23: S3 3.395, H16 2.055, H19 2.056, H25 2.057
C24: S3 3.432, C10 2.913, H15 2.062, C30 2.914
C26: C4 2.623, H29 2.047, C31 2.638
O27: S3 2.806
C28: H9 2.044, C21 2.625, C31 2.633
C30: H7 2.064, C8 2.889, H20 2.056, C24 2.914
C31: C18 2.839, C26 2.638, C28 2.633

Double bond: S3=O27
Aromatic bonds: C4:C11, C4:C26, C11:C21, C21:C28, C26:C31, C28:C31

SMILES: C[S@@](=O)[C@@H]1CC[C@@H](c2ccc(N)cc2)C1

Atoms in the order of the SMILES: C23, S3, O27, C24, C30, C8, C18, C31, C26, C4, C11, N12, C21, C28, C10

atom x y z
C1 1.991 -2.411 -0.952
H2 0.536 -3.848 -5.736
N3 -1.026 7.126 1.359
C4 -2.705 2.469 1.522
C5 -1.798 5.080 1.429
H6 3.551 -3.222 0.132
H7 -2.823 -0.629 -1.135
H8 -4.755 2.533 1.366
H9 2.752 -1.781 -7.470
C10 -1.847 1.146 4.011
H11 -3.467 0.485 5.088
C12 2.024 -2.449 -5.683
C13 0.839 -0.249 0.563
C14 -1.525 0.896 -0.629
C15 -0.122 -1.031 3.170
H16 -1.212 -2.773 2.975
H17 1.396 -1.395 4.512
H18 -1.157 2.004 -2.318
H19 0.576 -3.900 -1.186
H20 2.250 1.250 0.789
H21 -0.822 2.478 5.196
H22 4.416 -0.184 -3.507
C23 2.926 -1.594 -3.493

Bonds of each atom but hydrogen, with their lengths:
C1: H6 2.066, C13 2.880, H19 2.067, C23 2.828
N3: C5 2.188
C4: C5 2.766, H8 2.057, C10 2.946, C14 2.914
C5: N3 2.188, C4 2.766
C10: C4 2.946, H11 2.055, C15 2.902, H21 2.056
C12: H2 2.043, H9 2.042, C23 2.518
C13: C1 2.880, C14 2.885, C15 2.886, H20 2.071
C14: C4 2.914, H7 2.066, C13 2.885, H18 2.053
C15: C10 2.902, C13 2.886, H16 2.064, H17 2.059
C23: C1 2.828, C12 2.518, H22 2.051

Double bond: C12=C23
Triple bond: N3#C5

SMILES: C=CC[C@@H]1CC[C@@H](C#N)C1

Atoms in the order of the SMILES: C12, C23, C1, C13, C15, C10, C4, C5, N3, C14

atom x y z
C1 3.778 -2.298 -0.135
H2 -2.875 0.525 3.218
C3 -4.997 2.848 -2.104
C4 0.431 0.665 1.138
O5 2.021 -4.017 -0.783
H6 4.282 1.544 1.294
C7 -3.597 2.019 -0.508
C8 -2.013 1.009 1.425
O9 5.989 -2.745 -0.335
C10 2.835 0.177 0.843
H11 -6.212 3.587 -3.519
H12 0.356 -3.316 -0.532

Bonds of each atom but hydrogen, with their lengths:
C1: O5 2.542, O9 2.265, C10 2.823
C3: C7 2.279, H11 2.006
C4: C8 2.485, C10 2.471
O5: C1 2.542, H12 1.824
C7: C3 2.279, C8 2.695
C8: H2 2.047, C4 2.485, C7 2.695
O9: C1 2.265
C10: C1 2.823, C4 2.471, H6 2.041

Double bonds: C1=O9, C4=C8, C4=C10
Triple bond: C3#C7

SMILES: C#CC=C=CC(=O)O

Atoms in the order of the SMILES: C3, C7, C8, C4, C10, C1, O9, O5

atom x y z
H1 -7.893 -0.856 0.130
C2 3.747 -3.157 2.530
O3 4.910 -0.434 -4.588
H4 -0.575 4.904 0.727
C5 6.463 -2.848 -1.206
H6 -0.134 0.070 -4.251
H7 0.141 -1.182 2.348
H8 -8.083 2.868 2.954
H9 7.459 -4.913 2.100
C10 2.176 -0.646 -1.072
O11 3.413 -3.965 4.661
H12 8.153 -3.232 -2.289
C13 4.550 -1.247 -2.462
C14 -4.129 -0.064 -1.143
C15 -2.178 3.640 0.598
C16 1.836 -1.567 1.270
H17 -4.051 -1.694 -2.377
C18 0.315 0.993 -2.462
H19 -4.412 5.753 3.239
H20 1.276 2.745 -2.977
C21 -2.049 1.546 -0.994
C22 -6.402 2.499 1.856
C23 6.092 -3.744 1.128
C24 -6.294 0.407 0.270
C25 -4.339 4.119 2.015

Bonds of each atom but hydrogen, with their lengths:
C2: O11 2.303, C16 2.787, C23 2.794
O3: C13 2.304
C5: H12 2.044, C13 2.793, C23 2.527
C10: C13 2.816, C16 2.539, C18 2.843
O11: C2 2.303
C13: O3 2.304, C5 2.793, C10 2.816
C14: H17 2.046, C21 2.635, C24 2.628
C15: H4 2.045, C21 2.634, C25 2.628
C16: C2 2.787, H7 2.045, C10 2.539
C18: H6 2.063, C10 2.843, H20 2.064, C21 2.837
C21: C14 2.635, C15 2.634, C18 2.837
C22: H8 2.041, C24 2.627, C25 2.628
C23: C2 2.794, C5 2.527, H9 2.045
C24: H1 2.042, C14 2.628, C22 2.627
C25: C15 2.628, H19 2.043, C22 2.628

Double bonds: C2=O11, O3=C13, C5=C23, C10=C16
Aromatic bonds: C14:C21, C14:C24, C15:C21, C15:C25, C22:C24, C22:C25

SMILES: O=C1C=CC(=O)C(Cc2ccccc2)=C1

Atoms in the order of the SMILES: O11, C2, C23, C5, C13, O3, C10, C18, C21, C14, C24, C22, C25, C15, C16

atom x y z
C1 1.144 -3.393 0.051
C2 -1.820 0.273 -0.267
C3 4.974 -0.727 -2.343
C4 -4.149 3.783 2.119
Cl5 -3.223 1.346 -3.193
H6 7.234 -4.058 -1.812
H7 3.818 -6.430 0.324
S8 -6.630 1.734 3.308
C9 0.699 -0.934 -0.767
H10 6.458 0.311 -3.290
H11 -0.352 -4.435 0.976
H12 -0.300 3.845 0.871
H13 -7.289 0.749 1.076
H14 -3.129 -1.141 0.452
C15 -1.652 2.459 1.585
C16 5.412 -3.184 -1.514
H17 -0.883 1.691 3.341
C18 3.494 -4.516 -0.315
H19 2.285 2.290 -2.654
H20 -4.845 4.743 0.443
C21 2.633 0.395 -1.971
H22 -3.877 5.201 3.585

Bonds of each atom but hydrogen, with their lengths:
C1: C9 2.629, H11 2.044, C18 2.630
C2: Cl5 3.418, C9 2.838, H14 2.057, C15 2.870
C3: H10 2.044, C16 2.630, C21 2.623
C4: S8 3.430, C15 2.876, H20 2.053, H22 2.058
Cl5: C2 3.418
S8: C4 3.430, H13 2.527
C9: C1 2.629, C2 2.838, C21 2.637
C15: C2 2.870, C4 2.876, H12 2.064, H17 2.065
C16: C3 2.630, H6 2.043, C18 2.625
C18: C1 2.630, H7 2.044, C16 2.625
C21: C3 2.623, C9 2.637, H19 2.044

Aromatic bonds: C1:C9, C1:C18, C3:C16, C3:C21, C9:C21, C16:C18

SMILES: SCC[C@@H](Cl)c1ccccc1

Atoms in the order of the SMILES: S8, C4, C15, C2, Cl5, C9, C1, C18, C16, C3, C21